Conformers of N/C=C/C=N\N, computed (isolated molecules, atoms numbered as in the SMILES, hydrogens last, machine-learned potential, ±0.4 kJ/mol):

conformer: shape, relative energy (kJ/mol)
- 1: H7-N1-C2-C3 -155°; C2-C3-C4-N5 175°; C4-N5-N6-H12 -163°, 0.0
- 2: H7-N1-C2-C3 154°; C2-C3-C4-N5 -26°; C4-N5-N6-H12 -37°, 7.8
- 3: H7-N1-C2-C3 -149°; C2-C3-C4-N5 69°; C4-N5-N6-H12 -154°, 21.7
- 4: H7-N1-C2-C3 152°; C2-C3-C4-N5 72°; C4-N5-N6-H12 -154°, 22.9